Computed positions (Å), relaxed molecules. Atoms in the order of the SMILES, hydrogens last

FC(F)(F)c1ccc(-c2cccnc2[SiH3])cc1

Aromatic bonds: C5:C6, C5:C17, C6:C7, C7:C8, C8:C16, C9:C10, C9:C14, C10:C11, C11:C12, C12:N13, N13:C14, C16:C17

Angles: F1–C2–F3 107°, F1–C2–F4 107°, F1–C2–C5 112°, F3–C2–F4 107°, F3–C2–C5 112°, F4–C2–C5 112°, C2–C5–C6 120°, C2–C5–C17 120°, C6–C5–C17 120°, C5–C6–C7 120°, C6–C7–C8 121°, C7–C8–C9 120°, C7–C8–C16 119°, C9–C8–C16 120°, C8–C9–C10 121°, C8–C9–C14 121°, C10–C9–C14 119°, C9–C10–C11 119°, C10–C11–C12 118°, C11–C12–N13 124°, C12–N13–C14 118°, C9–C14–N13 122°, C9–C14–Si15 123°, N13–C14–Si15 115°, C8–C16–C17 121°, C5–C17–C16 120°

Positions:
F1 -3.078 3.848 -0.396
C2 -3.336 2.610 -0.830
F3 -3.656 2.713 -2.129
F4 -4.432 2.183 -0.195
C5 -2.172 1.688 -0.621
C6 -2.393 0.328 -0.442
C7 -1.311 -0.530 -0.295
C8 -0.005 -0.038 -0.328
C9 1.151 -0.957 -0.164
C10 1.737 -1.561 -1.272
C11 2.816 -2.412 -1.082
C12 3.269 -2.626 0.214
N13 2.722 -2.058 1.289
C14 1.674 -1.230 1.110
Si15 0.967 -0.467 2.682
C16 0.201 1.331 -0.508
C17 -0.877 2.193 -0.657
H18 -3.402 -0.057 -0.409
H19 -1.476 -1.588 -0.144
H20 1.352 -1.364 -2.263
H21 3.299 -2.898 -1.917
H22 4.109 -3.283 0.400
H23 1.752 -0.957 3.824
H24 1.041 1.006 2.607
H25 -0.451 -0.846 2.837
H26 1.210 1.719 -0.524
H27 -0.713 3.252 -0.790

CN(C)[C@@H]1N[C@@H]1C#N

Triple bond: C7#N8

Angles: C1–N2–C3 111°, C1–N2–C4 110°, C3–N2–C4 111°, N2–C4–N5 118°, N2–C4–C6 118°, N5–C4–C6 60°, C4–N5–C6 61°, C4–C6–N5 59°, C4–C6–C7 119°, N5–C6–C7 119°, C6–C7–N8 178°

Positions:
C1 0.601 -1.277 -1.302
N2 -0.039 -0.204 -0.554
C3 0.029 1.055 -1.286
C4 0.549 -0.080 0.734
N5 0.091 -0.985 1.778
C6 -0.294 0.443 1.839
C7 -1.656 0.819 1.551
N8 -2.748 1.143 1.349
H9 1.657 -1.062 -1.517
H10 0.077 -1.417 -2.245
H11 0.545 -2.204 -0.734
H12 -0.459 0.929 -2.250
H13 1.064 1.378 -1.461
H14 -0.497 1.830 -0.732
H15 1.616 0.139 0.780
H16 -0.699 -1.502 1.405
H17 0.163 0.997 2.646